Bonds broken and formed, calculated (gas phase, 298.15 K, bond dissociation enthalpies in kJ/mol, ±1.9 kJ/mol)

CSC1CCOC1 + N → CN + SC1CCOC1
Broken: C-S in CSC1CCOC1 311, N-H in N 449
Formed: C-N in CN 352, S-H in SC1CCOC1 367
ΔH = 760 - 719 = 41 kJ/mol